**Effects of one substituent, computed (isolated molecules, 298.15 K, ±0.5 kcal/mol)**

Addition of methanol to the carbonyl group with CO

substituent: molecule, product, reaction enthalpy (kcal/mol)
methoxycarbonyl: COC(=O)CC(=O)c1cccc(C)c1, COC(=O)CC(O)(OC)c1cccc(C)c1, -11.7
isopropyl: Cc1cccc(C(=O)CC(C)C)c1, COC(O)(CC(C)C)c1cccc(C)c1, -5.2
mercapto: Cc1cccc(C(=O)CS)c1, COC(O)(CS)c1cccc(C)c1, -7.8
ethyl: CCCC(=O)c1cccc(C)c1, CCCC(O)(OC)c1cccc(C)c1, -7.2
acetamido: CC(=O)NCC(=O)c1cccc(C)c1, COC(O)(CNC(C)=O)c1cccc(C)c1, -7.6
trifluoromethyl: Cc1cccc(C(=O)CC(F)(F)F)c1, COC(O)(CC(F)(F)F)c1cccc(C)c1, -8.8
acetoxy: CC(=O)OCC(=O)c1cccc(C)c1, COC(O)(COC(C)=O)c1cccc(C)c1, -7.3
ethynyl: C#CCC(=O)c1cccc(C)c1, C#CCC(O)(OC)c1cccc(C)c1, -9.8
nitro: Cc1cccc(C(=O)C[N+](=O)[O-])c1, COC(O)(C[N+](=O)[O-])c1cccc(C)c1, -12.8
tert-butyl: Cc1cccc(C(=O)CC(C)(C)C)c1, COC(O)(CC(C)(C)C)c1cccc(C)c1, -5.2
phenyl: Cc1cccc(C(=O)Cc2ccccc2)c1, COC(O)(Cc1ccccc1)c1cccc(C)c1, -9.1
methylthio: CSCC(=O)c1cccc(C)c1, COC(O)(CSC)c1cccc(C)c1, -10.0
benzyl: Cc1cccc(C(=O)CCc2ccccc2)c1, COC(O)(CCc1ccccc1)c1cccc(C)c1, -7.7
chloro: Cc1cccc(C(=O)CCl)c1, COC(O)(CCl)c1cccc(C)c1, -11.2
methylsulfonyl: Cc1cccc(C(=O)CS(C)(=O)=O)c1, COC(O)(CS(C)(=O)=O)c1cccc(C)c1, -11.9
hydroxymethyl: Cc1cccc(C(=O)CCO)c1, COC(O)(CCO)c1cccc(C)c1, -6.1
aminomethyl: Cc1cccc(C(=O)CCN)c1, COC(O)(CCN)c1cccc(C)c1, -8.4
carboxy: Cc1cccc(C(=O)CC(=O)O)c1, COC(O)(CC(=O)O)c1cccc(C)c1, -11.1
carbamoyl: Cc1cccc(C(=O)CC(N)=O)c1, COC(O)(CC(N)=O)c1cccc(C)c1, -10.5
cyano: Cc1cccc(C(=O)CC#N)c1, COC(O)(CC#N)c1cccc(C)c1, -10.5

Bond dissociation enthalpy

substituent: molecule, product, bond dissociation enthalpy (kcal/mol)
isopropyl: CC(C)N1CCC(S)CC1, CC(C)N1[CH]CC(S)CC1 + [H], 91.0
methoxy: CON1CCC(S)CC1, CON1[CH]CC(S)CC1 + [H], 95.0
benzyl: SC1CCN(Cc2ccccc2)CC1, SC1C[CH]N(Cc2ccccc2)CC1 + [H], 92.1
chloro: SC1CCN(Cl)CC1, SC1C[CH]N(Cl)CC1 + [H], 95.4
cyclopropyl: SC1CCN(C2CC2)CC1, SC1C[CH]N(C2CC2)CC1 + [H], 92.1
methylsulfonyl: CS(=O)(=O)N1CCC(S)CC1, CS(=O)(=O)N1[CH]CC(S)CC1 + [H], 94.6
aminomethyl: NCN1CCC(S)CC1, NCN1[CH]CC(S)CC1 + [H], 91.5
acetyl: CC(=O)N1CCC(S)CC1, CC(=O)N1[CH]CC(S)CC1 + [H], 92.7
hydroxy: ON1CCC(S)CC1, ON1[CH]CC(S)CC1 + [H], 95.2
acetoxy: CC(=O)ON1CCC(S)CC1, CC(=O)ON1[CH]CC(S)CC1 + [H], 94.5
methoxycarbonyl: COC(=O)N1CCC(S)CC1, COC(=O)N1[CH]CC(S)CC1 + [H], 93.3
ethyl: CCN1CCC(S)CC1, CCN1[CH]CC(S)CC1 + [H], 92.0
dimethylamino: CN(C)N1CCC(S)CC1, CN(C)N1[CH]CC(S)CC1 + [H], 92.2
ethynyl: C#CN1CCC(S)CC1, C#CN1[CH]CC(S)CC1 + [H], 93.4
amino: NN1CCC(S)CC1, NN1[CH]CC(S)CC1 + [H], 91.7
carbamoyl: NC(=O)N1CCC(S)CC1, NC(=O)N1[CH]CC(S)CC1 + [H], 92.3
phenyl: SC1CCN(c2ccccc2)CC1, SC1C[CH]N(c2ccccc2)CC1 + [H], 90.3
fluoro: FN1CCC(S)CC1, FN1[CH]CC(S)CC1 + [H], 96.2
hydroxymethyl: OCN1CCC(S)CC1, OCN1[CH]CC(S)CC1 + [H], 91.5
cyano: N#CN1CCC(S)CC1, N#CN1[CH]CC(S)CC1 + [H], 94.7

methoxy: COC(=O)CS(C)(=O)=O, COC(=O)[CH]S(C)(=O)=O + [H], 100.0
chloromethyl: CS(=O)(=O)CC(=O)CCl, CS(=O)(=O)[CH]C(=O)CCl + [H], 100.0
dimethylamino: CN(C)C(=O)CS(C)(=O)=O, CN(C)C(=O)[CH]S(C)(=O)=O + [H], 101.1
4-methylphenyl: Cc1ccc(C(=O)CS(C)(=O)=O)cc1, Cc1ccc(C(=O)[CH]S(C)(=O)=O)cc1 + [H], 98.7
acetoxy: CC(=O)OC(=O)CS(C)(=O)=O, CC(=O)OC(=O)[CH]S(C)(=O)=O + [H], 100.5
carboxy: CS(=O)(=O)CC(=O)C(=O)O, CS(=O)(=O)[CH]C(=O)C(=O)O + [H], 99.0
propargyl: C#CCC(=O)CS(C)(=O)=O, C#CCC(=O)[CH]S(C)(=O)=O + [H], 100.4
fluoro: CS(=O)(=O)CC(=O)F, CS(=O)(=O)[CH]C(=O)F + [H], 98.9
2-oxopropyl: CC(=O)CC(=O)CS(C)(=O)=O, CC(=O)CC(=O)[CH]S(C)(=O)=O + [H], 96.8
H: CS(=O)(=O)CC=O, CS(=O)(=O)[CH]C=O + [H], 97.4
bromo: CS(=O)(=O)CC(=O)Br, CS(=O)(=O)[CH]C(=O)Br + [H], 97.9
phenyl: CS(=O)(=O)CC(=O)c1ccccc1, CS(=O)(=O)[CH]C(=O)c1ccccc1 + [H], 98.7
ethyl: CCC(=O)CS(C)(=O)=O, CCC(=O)[CH]S(C)(=O)=O + [H], 99.4